Computed reaction enthalpies from bond strengths (gas phase, 298.15 K, bond dissociation enthalpies in kJ/mol, machine-learned potential, ±2 kJ/mol)

CS(=O)(=O)CC(N)CCN + hydrogen chloride (Cl) → CS(=O)(=O)CC(N)CCl + methylamine (CN); broken C-C in CS(=O)(=O)CC(N)CCN 350.9, Cl-H in hydrogen chloride (Cl) 431.1; formed C-Cl in CS(=O)(=O)CC(N)CCl 359.9, C-H in methylamine (CN) 387.8; ΔH 782.0 - 747.7 = 34.3 kJ/mol

CS(=O)(=O)CC(N)CF + methane (C) → dimethyl sulfone (CS(C)(=O)=O) + CC(N)CF; broken S-C in CS(=O)(=O)CC(N)CF 300.0, C-H in methane (C) 438.0; formed S-C in dimethyl sulfone (CS(C)(=O)=O) 302.3, C-H in CC(N)CF 427.2; ΔH 738.0 - 729.5 = 8.5 kJ/mol

CSCC(N)CC(=O)O + methane (C) → methanol (CO) + CSCC(N)CC=O; broken O-C in CSCC(N)CC(=O)O 459.7, C-H in methane (C) 438.0; formed O-C in methanol (CO) 384.1, C-H in CSCC(N)CC=O 375.1; ΔH 897.7 - 759.2 = 138.5 kJ/mol